## Bonds broken and formed, calculated (gas phase, 298.15 K, bond dissociation enthalpies in kJ/mol, ±2 kJ/mol)

C#CCCc1cccc(NC(C)=O)c1 + O -> C#CO + CCc1cccc(NC(C)=O)c1; broken C-C in C#CCCc1cccc(NC(C)=O)c1 525.8, O-H in O 496.4; formed C-O in C#CO 512.3, C-H in CCc1cccc(NC(C)=O)c1 426.2; ΔH 1022.2 - 938.5 = 83.7 kJ/mol

CN(C)CC(=O)CC=O + [H][H] -> CC=O + CN(C)CC=O; broken C-C in CN(C)CC(=O)CC=O 315.3, H-H in [H][H] 435.4; formed C-H in CC=O 398.6, C-H in CN(C)CC=O 366.9; ΔH 750.7 - 765.5 = -14.8 kJ/mol

CSN1CCC(CO)CC1 + Cl -> OCC1CCN(Cl)CC1 + CS; broken N-S in CSN1CCC(CO)CC1 260.5, Cl-H in Cl 431.1; formed N-Cl in OCC1CCN(Cl)CC1 243.6, S-H in CS 360.3; ΔH 691.6 - 603.9 = 87.7 kJ/mol

c1nncc2n[nH]cc12 + ClCl -> Cl + Clc1nncc2n[nH]cc12; broken H-C in c1nncc2n[nH]cc12 444.6, Cl-Cl in ClCl 242.0; formed H-Cl in Cl 431.1, C-Cl in Clc1nncc2n[nH]cc12 383.9; ΔH 686.6 - 815.0 = -128.4 kJ/mol